# Computed reaction energies (gas phase, 298.15 K, machine-learned potential, ±0.8 kcal/mol)

{"reaction": "O=C(NCC1CC1)c1cccc(Cl)c1 + methane, C = Cc1cccc(Cl)c1 + O=CNCC1CC1", "reaction_enthalpy_kcal_per_mol": 7.9}